Geometry and vibrations (calculated, isolated molecules, Å, at the energy minimum):

OB(O)C1(S)CCCCC1, C6H13BO2S

23
OB(O)C1(S)CCCCC1 C6H13BO2S
C 1.3024 0.2483 -0.5584
H -0.0252 1.9435 -0.5505
H 2.1303 0.7988 -0.1118
H -0.1795 -2.0352 -0.8406
H 0.8844 1.7579 -2.0379
H -1.5233 1.1434 -2.3540
C 0.5736 -0.5536 0.5205
H 1.7261 -0.4531 -1.2835
H 2.5816 -0.9863 1.7607
H -0.4572 -0.2173 -2.6617
H 0.6403 1.8053 2.9142
B 0.1559 0.3164 1.7794
O 0.9369 1.3853 2.1037
H -2.3621 -0.9533 -1.2776
S 1.6852 -1.8331 1.2385
C -0.8289 0.4497 -1.8785
C -1.5537 -0.3787 -0.8234
C -0.5875 -1.3251 -0.1138
O -0.9184 0.0513 2.5792
H -1.1117 -1.9281 0.6339
H -1.4017 -0.7334 2.3201
H -2.0133 0.2923 -0.0911
C 0.3459 1.2050 -1.2671

Frequencies (harmonic, cm-1): 48, 110, 148, 159, 222, 250, 273, 279, 339, 382, 411, 458, 485, 501, 509, 562, 632, 671, 807, 810, 837, 864, 882, 921, 950, 964, 1012, 1032, 1038, 1056, 1089, 1118, 1158, 1183, 1228, 1273, 1291, 1301, 1347, 1371, 1375, 1386, 1387, 1409, 1419, 1487, 1493, 1495, 1504, 1515, 2694, 3008, 3018, 3021, 3024, 3028, 3048, 3077, 3078, 3084, 3093, 3850, 3887
Zero-point energy: 122.0 kcal/mol
Entropy at 298.15 K (vibrations below 60 cm^-1 counted as 60): 419.4 J/(mol K)
Rotational constants (GHz): 1.398, 0.955, 0.856

CN[C@H]1CCC[C@H]([P@](C)CNN)CSC1, C10H24N3PS

39
CN[C@H]1CCC[C@H]([P@](C)CNN)CSC1 C10H24N3PS
C -0.2688 -1.2444 0.5776
C 1.0043 1.9348 2.9800
H -2.2621 -0.3931 -3.1329
H -2.0800 -1.2677 -0.5730
H 1.6015 -2.2459 3.6162
P 0.4510 0.1853 2.8471
N 2.0840 -2.0094 2.7597
H 0.5749 0.2640 -4.2929
H 0.1438 2.6017 2.9669
N 3.3719 -2.6163 2.8350
N -1.1496 1.2995 -3.5108
H 1.6757 2.2151 2.1668
H -0.9147 -2.4555 -1.0582
H 0.7434 -1.6405 0.4835
H 0.0293 -1.0464 -2.6071
H 3.6957 -2.7615 1.8884
H -0.7566 -1.8649 1.3352
H 0.1705 0.2577 -1.4554
H 1.5162 2.0771 3.9309
C -1.5147 0.9576 1.0647
H -3.2147 1.6850 -2.1662
H -1.5959 1.6287 1.9210
H -0.0985 1.5612 -5.2876
H -0.9541 0.0303 -5.1483
H 2.7943 -0.0910 3.3560
H -2.3618 0.2733 1.1343
C -1.0138 -1.4150 -0.7468
C -0.1791 0.1961 1.0986
C -0.5268 -0.4785 -1.8615
H -0.6080 1.9876 -2.9991
H 4.0335 -1.9859 3.2835
H 2.5218 -0.3151 1.6226
H -3.2291 0.3222 -1.0581
C -0.3538 0.7571 -4.6004
S -1.7882 2.0749 -0.3459
H 0.5478 0.7616 0.5089
C -2.5796 1.0173 -1.5861
C 2.1299 -0.5630 2.6142
C -1.6401 0.3058 -2.5607

Frequencies (harmonic, cm-1): 30, 41, 64, 85, 109, 116, 118, 141, 147, 175, 199, 205, 218, 245, 254, 277, 286, 316, 330, 333, 366, 385, 410, 418, 451, 495, 571, 681, 706, 718, 736, 744, 752, 792, 818, 832, 859, 866, 880, 904, 922, 940, 948, 965, 999, 1020, 1067, 1072, 1105, 1111, 1125, 1146, 1151, 1160, 1174, 1179, 1193, 1214, 1221, 1253, 1270, 1287, 1292, 1296, 1315, 1326, 1328, 1331, 1349, 1359, 1375, 1394, 1400, 1454, 1458, 1459, 1472, 1478, 1480, 1486, 1494, 1496, 1506, 1513, 1517, 1531, 1682, 2932, 2991, 3000, 3022, 3027, 3028, 3029, 3044, 3046, 3052, 3068, 3072, 3076, 3088, 3092, 3098, 3115, 3117, 3125, 3130, 3417, 3495, 3526, 3557
Zero-point energy: 218.1 kcal/mol
Entropy at 298.15 K (vibrations below 60 cm^-1 counted as 60): 575.5 J/(mol K)
Rotational constants (GHz): 0.734, 0.243, 0.207